**Reaction enthalpies from bond strengths (calculated, isolated molecules, 298.15 K, bond dissociation enthalpies in kJ/mol, from a machine-learned potential, ±1.8 kJ/mol)**

CSCC#CCF + hydrogen, [H][H] → FCC#CCS + methane, C: ΔH -54.0 kJ/mol
  broken: S-C in CSCC#CCF 315.4, H-H in hydrogen, [H][H] 435.4
  formed: S-H in FCC#CCS 366.8, C-H in methane, C 438.0